Geometry (computed, isolated molecules, Å, at the energy minimum)

32
C12H13BrClFN2O2
H -2.003 0.092 -1.806
C 0.988 -2.229 0.812
Br -1.171 -0.979 2.094
O -0.375 -5.484 1.707
C 0.205 2.155 1.652
H -1.965 0.914 0.399
H 1.254 2.234 1.930
C 0.759 0.127 0.226
N -0.052 -4.374 0.982
C -1.418 1.005 -1.721
C 2.082 -2.349 -0.038
H 3.372 -1.327 -1.410
H -0.059 -5.345 2.617
C 0.099 1.501 0.290
Cl 1.024 -3.505 3.251
H -1.708 2.363 -3.432
C 0.332 -1.000 0.939
H 2.571 -3.309 -0.132
C 2.523 -1.245 -0.748
H -0.236 3.147 1.594
C -1.331 1.491 -0.268
F 0.823 2.341 -0.579
N -1.756 3.353 -1.593
H -0.763 3.549 -1.704
C 1.870 -0.030 -0.610
H -0.318 1.577 2.407
C 0.559 -3.425 1.566
O -1.863 2.824 -0.264
C -2.077 2.197 -2.422
H 2.220 0.828 -1.162
H -0.427 0.813 -2.128
H -3.159 2.090 -2.449

Structure: C[C@@](F)(c1cccc(/C(Cl)=N/O)c1Br)[C@@H]1CCNO1